Electron affinities of radicals, computed (isolated molecules, 298.15 K, from a machine-learned potential, ±3 kJ/mol)

| radical | anion | electron affinity (kJ/mol) |
| --- | --- | --- |
| C=CC1=CC(C)=C[N]1 | C=Cc1cc(C)c[n-]1 | 196.6 |
| C=Cc1cc(C[N]C2CCC(C(N)=O)NC2)co1 | C=Cc1cc(C[N-]C2CCC(C(N)=O)NC2)co1 | 151.9 |
| C=Cc1cc(CNC2CCC(C([NH])=O)NC2)co1 | C=Cc1cc(CNC2CCC(C([NH-])=O)NC2)co1 | 300.4 |
| C=Cc1cc(CNC2CCC(C(N)=O)[N]C2)co1 | C=Cc1cc(CNC2CCC(C(N)=O)[N-]C2)co1 | 162.1 |